# Isomers (calculated, gas phase, 298.15 K)

## C5H8N3O2P (±0.5 kcal/mol)

isomer: ΔH relative to the lowest isomer listed (kcal/mol)
CP(C)c1ncnn1C(=O)O: 0.0
CP(C)n1nncc1C(=O)O: 14.6
CP(C)c1cc([N+](=O)[O-])n[nH]1: 83.5

## C5H7ClO3 (±0.19 kcal/mol)

O=C(CCl)[C@@H](O)[C@H]1CO1: 0.0
O=C(CCl)[C@@H](O)[C@@H]1CO1: 0.4

## C10H13NO (±0.2 kcal/mol)

C/C=C/[C@@H](O)c1ccc(N)cc1: 0.0
C/C=C\[C@@H](O)c1ccc(N)cc1: 1.8

## C6H11FO4 (±0.5 kcal/mol)

CC(=O)OCOCOCCF: 0.0
COCCOC(=O)OCCF: 0.5

## C14H18O2 (±0.7 kcal/mol)

CC(=O)C[C@@H]1CC[C@H](Oc2ccccc2)C1: 0.0
COc1ccc([C@@H]2CC[C@H](C(C)=O)C2)cc1: 3.2
COc1ccc([C@@H]2CC[C@H]2CC(C)=O)cc1: 20.2
COc1ccc(/C=C(/CCO)C2CC2)cc1: 40.4
COC/C(=C\c1ccc(OC)cc1)C1CC1: 51.4

## C10H12O3 (±0.2 kcal/mol)

C=C[C@@H](C#CC)OC/C=C/C(=O)O: 0.0
C=C[C@@H](C#CC)OC/C=C\C(=O)O: 1.1

## C12H21N5O5Si (±0.3 kcal/mol)

COC[C@@]1(N)CCc2nn([Si](C)(C)C)nc2[C@]1(C(=O)O)[N+](=O)[O-]: 0.0
COC[C@@]1(N)CCc2nn([Si](C)(C)C)nc2[C@@]1(C(=O)O)[N+](=O)[O-]: 0.1

## C6H14SSi (±0.18 kcal/mol)

C[Si](C)(C)/C=C/CS: 0.0
C[Si](C)(C)/C=C\CS: 0.6